**Bond dissociation enthalpies, calculated (gas phase, 298.15 K, ±0.4 kcal/mol)**

N#Cc1nnc[nH]1

bond: radicals formed | bond dissociation enthalpy (kcal/mol)
- N-H: N#CC1=NN=C[N]1 + hydrogen atom, [H] | 103.5
- C-H: N#Cc1nn[c][nH]1 + hydrogen atom, [H] | 119.6
- C-C: [C]#N + [c]1nnc[nH]1 | 134.2

N#Cc1nncnc1F

- C-H: N#Cc1nn[c]nc1F + hydrogen atom, [H] | 112.3
- C-C: [C]#N + Fc1[c]nncn1 | 122.7
- C-F: N#Cc1[c]ncnn1 + fluorine atom, [F] | 122.8

N#Cc1nnco1

- C-H: N#Cc1nn[c]o1 + hydrogen atom, [H] | 122.1
- C-C: [C]#N + [c]1nnco1 | 133.1

N#Cc1nncs1

- C-H: N#Cc1nn[c]s1 + hydrogen atom, [H] | 114.7
- C-C: [C]#N + [c]1nncs1 | 128.1

N#Cc1nnn[nH]1

- N-H: N#CC1=NN=N[N]1 + hydrogen atom, [H] | 110.5
- C-C: [C]#N + [c]1nnn[nH]1 | 133.6

N#Cc1nnncc1F

- C-H: N#Cc1nnn[c]c1F + hydrogen atom, [H] | 109.1
- C-C: [C]#N + Fc1[c]nnnc1 | 120.8
- C-F: N#Cc1[c]cnnn1 + fluorine atom, [F] | 121.8